Computed conformers (gas phase, atoms numbered as in the SMILES, hydrogens last, from a machine-learned potential, ±0.1 kcal/mol):

CP(C)[C@H](Cl)CN

conformer: shape | relative energy (kcal/mol)
1: C1-P2-C4-Cl5 50°; P2-C4-C6-N7 -172°; C4-C6-N7-H17 60° | 0.00
2: C1-P2-C4-Cl5 -52°; P2-C4-C6-N7 -168°; C4-C6-N7-H17 -66° | 0.19
3: C1-P2-C4-Cl5 -59°; P2-C4-C6-N7 62°; C4-C6-N7-H17 67° | 0.29
4: C1-P2-C4-Cl5 -54°; P2-C4-C6-N7 -63°; C4-C6-N7-H17 54° | 0.44
5: C1-P2-C4-Cl5 -168°; P2-C4-C6-N7 180°; C4-C6-N7-H17 -58° | 1.05

COc1ccc(S(C)(=O)=O)nc1

1: C1-O2-C3-C4 -1°; C5-C6-S7-C8 -130° | 0.00
2: C1-O2-C3-C4 -179°; C5-C6-S7-C8 133° | 0.27

C[C@]1(C[C@H]2CC[C@H](/C=N/O)C[C@H]2F)CCC[C@@H](/C=N\O)C1

1: C1-C2-C3-C4 65°; C2-C3-C4-C5 105°; C6-C7-C8-N9 -119°; C8-N9-O10-H34 180°; C16-C17-C18-N19 -156°; C1 on C2 axial; C3 on C2 equatorial; C18 on C17 equatorial; C3 on C4 equatorial; C8 on C7 equatorial; F13 on C12 axial | 0.00
2: C1-C2-C3-C4 -56°; C2-C3-C4-C5 105°; C6-C7-C8-N9 -120°; C8-N9-O10-H34 179°; C16-C17-C18-N19 -112°; C1 on C2 axial; C3 on C2 equatorial; C18 on C17 equatorial; C3 on C4 equatorial; C8 on C7 equatorial; F13 on C12 axial | 0.48
3: C1-C2-C3-C4 178°; C2-C3-C4-C5 124°; C6-C7-C8-N9 -5°; C8-N9-O10-H34 -180°; C16-C17-C18-N19 -155°; C1 on C2 axial; C3 on C2 equatorial; C18 on C17 equatorial; C3 on C4 equatorial; C8 on C7 equatorial; F13 on C12 axial | 0.65
4: C1-C2-C3-C4 -42°; C2-C3-C4-C5 172°; C6-C7-C8-N9 -5°; C8-N9-O10-H34 -179°; C16-C17-C18-N19 -85°; C1 on C2 axial; C3 on C2 equatorial; C18 on C17 equatorial; C3 on C4 equatorial; C8 on C7 equatorial; F13 on C12 axial | 1.34
5: C1-C2-C3-C4 -42°; C2-C3-C4-C5 174°; C6-C7-C8-N9 -4°; C8-N9-O10-H34 -180°; C16-C17-C18-N19 -96°; C1 on C2 axial; C3 on C2 equatorial; C18 on C17 equatorial; C3 on C4 equatorial; C8 on C7 equatorial; F13 on C12 axial | 1.39

C[C@]1(C[C@H]2CC[C@@H](/C=N\O)C[C@@H]2F)CCC[C@@H](/C=N\O)C1

1: C1-C2-C3-C4 66°; C2-C3-C4-C5 96°; C6-C7-C8-N9 -80°; C8-N9-O10-H34 -178°; C16-C17-C18-N19 -157° | 0.00
2: C1-C2-C3-C4 56°; C2-C3-C4-C5 146°; C6-C7-C8-N9 56°; C8-N9-O10-H34 -180°; C16-C17-C18-N19 -155° | 1.42
3: C1-C2-C3-C4 -56°; C2-C3-C4-C5 100°; C6-C7-C8-N9 -115°; C8-N9-O10-H34 -179°; C16-C17-C18-N19 -155° | 1.68
4: C1-C2-C3-C4 -178°; C2-C3-C4-C5 119°; C6-C7-C8-N9 -162°; C8-N9-O10-H34 179°; C16-C17-C18-N19 -151° | 2.57
5: C1-C2-C3-C4 -63°; C2-C3-C4-C5 145°; C6-C7-C8-N9 -75°; C8-N9-O10-H34 -179°; C16-C17-C18-N19 62° | 2.95

NCC(=O)O/N=C/Br

1: H9-N1-C2-C3 57°; N1-C2-C3-O4 0°; C2-C3-O5-N6 0°; C3-O5-N6-C7 180° | 0.00
2: H9-N1-C2-C3 58°; N1-C2-C3-O4 0°; C2-C3-O5-N6 -180°; C3-O5-N6-C7 -180° | 0.11
3: H9-N1-C2-C3 -154°; N1-C2-C3-O4 11°; C2-C3-O5-N6 -2°; C3-O5-N6-C7 179° | 1.36
4: H9-N1-C2-C3 159°; N1-C2-C3-O4 -22°; C2-C3-O5-N6 173°; C3-O5-N6-C7 174° | 1.49

C=C[C@H](N/C=C\B(O)O)[C@H]1CO1

1: C1-C2-C3-N4 -8°; C2-C3-N4-C5 161°; C3-N4-C5-C6 160°; C5-C6-B7-O8 180°; C6-B7-O8-H20 -1°; hydrogen bond N4-H···O9 2.03 Å | 0.00
2: C1-C2-C3-N4 -130°; C2-C3-N4-C5 54°; C3-N4-C5-C6 160°; C5-C6-B7-O8 0°; C6-B7-O8-H20 -179°; hydrogen bond N4-H···O8 2.07 Å | 0.04
3: C1-C2-C3-N4 -116°; C2-C3-N4-C5 71°; C3-N4-C5-C6 -157°; C5-C6-B7-O8 179°; C6-B7-O8-H20 -180°; hydrogen bond N4-H···O9 2.07 Å | 4.01
4: C1-C2-C3-N4 -129°; C2-C3-N4-C5 167°; C3-N4-C5-C6 160°; C5-C6-B7-O8 179°; C6-B7-O8-H20 180°; hydrogen bond N4-H···O9 2.04 Å | 4.64
5: C1-C2-C3-N4 -122°; C2-C3-N4-C5 74°; C3-N4-C5-C6 -156°; C5-C6-B7-O8 0°; C6-B7-O8-H20 179°; hydrogen bond N4-H···O8 2.06 Å | 5.59